Geometry of C#C[C@]1(C(=O)OC)CS[C@@H](Cl)N[C@@]1(F)S, C8H9ClFNO2S2, calculated (gas phase, Å, at the energy minimum):

Rotational constants (GHz): 0.579, 0.394, 0.320

24
C#C[C@]1(C(=O)OC)CS[C@@H](Cl)N[C@@]1(F)S C8H9ClFNO2S2
C -1.718 -0.027 -2.787
C -1.008 -0.041 -1.814
C -0.125 -0.051 -0.650
C -0.891 0.406 0.603
O -0.961 -0.196 1.642
O -1.446 1.597 0.390
C -2.138 2.137 1.526
C 1.034 0.944 -0.890
S 2.133 1.062 0.540
C 2.507 -0.722 0.625
Cl 3.482 -0.969 2.080
N 1.360 -1.590 0.688
C 0.479 -1.474 -0.445
F 1.260 -1.707 -1.564
S -0.827 -2.715 -0.353
H -2.349 -0.026 -3.641
H -2.951 1.476 1.816
H -2.518 3.098 1.201
H -1.451 2.252 2.359
H 0.621 1.937 -1.046
H 1.581 0.644 -1.780
H 3.116 -0.997 -0.230
H 0.823 -1.417 1.532
H -0.012 -3.622 0.199